Conformers (calculated, isolated molecules, atoms numbered as in the SMILES, hydrogens last, ±0.4 kJ/mol)

**CC(C)/C=C\N(C)CCl**

conformer: shape | ΔE (kJ/mol)
1: C1-C2-C4-C5 126°; C4-C5-N6-C7 -155°; C5-N6-C8-Cl9 70° | 0.00
2: C1-C2-C4-C5 92°; C4-C5-N6-C7 154°; C5-N6-C8-Cl9 77° | 1.74
3: C1-C2-C4-C5 114°; C4-C5-N6-C7 -27°; C5-N6-C8-Cl9 76° | 5.04
4: C1-C2-C4-C5 22°; C4-C5-N6-C7 -148°; C5-N6-C8-Cl9 68° | 13.34
5: C1-C2-C4-C5 -22°; C4-C5-N6-C7 -81°; C5-N6-C8-Cl9 69° | 13.48

**CC(C)/C=C/N(C)CS**

1: C1-C2-C4-C5 -115°; C4-C5-N6-C7 153°; C5-N6-C8-S9 75°; N6-C8-S9-H24 -63° | 0.00
2: C1-C2-C4-C5 -3°; C4-C5-N6-C7 -7°; C5-N6-C8-S9 76°; N6-C8-S9-H24 -65° | 0.12
3: C1-C2-C4-C5 -119°; C4-C5-N6-C7 7°; C5-N6-C8-S9 -73°; N6-C8-S9-H24 -76° | 0.66
4: C1-C2-C4-C5 -3°; C4-C5-N6-C7 -7°; C5-N6-C8-S9 72°; N6-C8-S9-H24 76° | 2.68

**CC(C)/C=C\N(C)Cc1ccc(N)cc1**

1: C1-C2-C4-C5 115°; C4-C5-N6-C7 165°; C5-N6-C8-C9 159°; N6-C8-C9-C10 138°; C11-C12-N13-H32 -27° | 0.00
2: C1-C2-C4-C5 100°; C4-C5-N6-C7 155°; C5-N6-C8-C9 87°; N6-C8-C9-C10 -27°; C11-C12-N13-H32 -27° | 0.61
3: C1-C2-C4-C5 138°; C4-C5-N6-C7 -3°; C5-N6-C8-C9 89°; N6-C8-C9-C10 129°; C11-C12-N13-H32 27° | 1.36
4: C1-C2-C4-C5 129°; C4-C5-N6-C7 3°; C5-N6-C8-C9 90°; N6-C8-C9-C10 -46°; C11-C12-N13-H32 28° | 1.78
5: C1-C2-C4-C5 124°; C4-C5-N6-C7 69°; C5-N6-C8-C9 165°; N6-C8-C9-C10 -58°; C11-C12-N13-H32 28° | 1.98

**CC(C)CN(C)/C=C/C#N**

1: C1-C2-C4-N5 -177°; C2-C4-N5-C6 66°; C4-N5-C7-C8 165° | 0.00
2: C1-C2-C4-N5 -59°; C2-C4-N5-C6 92°; C4-N5-C7-C8 171° | 3.91
3: C1-C2-C4-N5 63°; C2-C4-N5-C6 86°; C4-N5-C7-C8 175° | 5.00
4: C1-C2-C4-N5 -177°; C2-C4-N5-C6 -111°; C4-N5-C7-C8 -5° | 5.09
5: C1-C2-C4-N5 -174°; C2-C4-N5-C6 86°; C4-N5-C7-C8 8° | 7.18

**CC(C)CN(C)/C=C\C#N**

1: C1-C2-C4-N5 -177°; C2-C4-N5-C6 68°; C4-N5-C7-C8 166° | 0.00
2: C1-C2-C4-N5 -63°; C2-C4-N5-C6 107°; C4-N5-C7-C8 2° | 0.12
3: C1-C2-C4-N5 179°; C2-C4-N5-C6 68°; C4-N5-C7-C8 0° | 1.64
4: C1-C2-C4-N5 -58°; C2-C4-N5-C6 94°; C4-N5-C7-C8 171° | 4.41

**CC(C)CN(C)/C=C\C(C)(C)C**

1: C1-C2-C4-N5 55°; C2-C4-N5-C6 65°; C4-N5-C7-C8 121°; C7-C8-C9-C10 178° | 0.00
2: C1-C2-C4-N5 173°; C2-C4-N5-C6 167°; C4-N5-C7-C8 156°; C7-C8-C9-C10 -21° | 0.82
3: C1-C2-C4-N5 -55°; C2-C4-N5-C6 -67°; C4-N5-C7-C8 -152°; C7-C8-C9-C10 138° | 4.11
4: C1-C2-C4-N5 179°; C2-C4-N5-C6 62°; C4-N5-C7-C8 98°; C7-C8-C9-C10 132° | 5.09